**Enthalpies of homolysis, computed (gas phase, 298.15 K, machine-learned potential, ±0.5 kcal/mol)**

**CC(=O)C(=O)C(=O)F**

bond	radicals formed	enthalpy of homolysis (kcal/mol)
C-C	C[C]=O (acetyl radical) + O=[C]C(=O)F	71.1
C-C	CC(=O)[C]=O + O=[C]F	75.9
C-C	[CH3] (methyl radical) + O=[C]C(=O)C(=O)F	77.9
C-H	[CH2]C(=O)C(=O)C(=O)F + [H] (hydrogen atom)	95.2
C-F	CC(=O)C(=O)[C]=O + [F] (fluorine atom)	106.8

**CC(=O)C(=O)C(C)(C)C**

bond	radicals formed	enthalpy of homolysis (kcal/mol)
C-C	C[C]=O (acetyl radical) + CC(C)(C)[C]=O	71.1
C-C	C[C](C)C(=O)C(C)=O + [CH3] (methyl radical)	76.2
C-C	CC(=O)[C]=O + C[C](C)C (tert-butyl radical)	79.3
C-C	[CH3] (methyl radical) + CC(C)(C)C(=O)[C]=O	82.3
C-H	[CH2]C(=O)C(=O)C(C)(C)C + [H] (hydrogen atom)	95.2
C-H	[CH2]C(C)(C)C(=O)C(C)=O + [H] (hydrogen atom)	100.9

**CC(=O)C(=O)C1CO1**

bond	radicals formed	enthalpy of homolysis (kcal/mol)
C-C	C[C]=O (acetyl radical) + O=[C]C1CO1	73.2
C-C	[CH3] (methyl radical) + O=[C]C(=O)C1CO1	83.2
C-C	CC(=O)[C]=O + [CH]1CO1	86.5
C-H	CC(=O)C(=O)[C]1CO1 + [H] (hydrogen atom)	93.7
C-H	[CH2]C(=O)C(=O)C1CO1 + [H] (hydrogen atom)	95.3
C-H	CC(=O)C(=O)C1[CH]O1 + [H] (hydrogen atom)	103.6

**CC(=O)C(=O)C=O**

bond	radicals formed	enthalpy of homolysis (kcal/mol)
C-C	CC(=O)[C]=O + [CH]=O (formyl radical)	67.1
C-C	C[C]=O (acetyl radical) + O=[C]C=O	67.7
C-C	[CH3] (methyl radical) + O=[C]C(=O)C=O	76.4
C-H	CC(=O)C(=O)[C]=O + [H] (hydrogen atom)	78.7
C-H	[CH2]C(=O)C(=O)C=O + [H] (hydrogen atom)	95.4